Conformers of CC(C)[C@@H]1CCN1, calculated (gas phase, atoms numbered as in the SMILES, hydrogens last, machine-learned potential, ±0.4 kJ/mol):

conformer,shape,energy above the lowest (kJ/mol)
1,C1-C2-C4-C5 168°,0.0
2,C1-C2-C4-C5 -71°,4.8
3,C1-C2-C4-C5 48°,4.9
4,C1-C2-C4-C5 50°,10.4
5,C1-C2-C4-C5 169°,10.4